Conformers, computed (isolated molecules, atoms numbered as in the SMILES, hydrogens last, ±0.004 eV)

**C[Si](C)(C)c1[nH]ncc1CCCc1ncc2cc[nH]c2n1**

conformer	shape	relative energy (eV)
1	C1-Si2-C5-N6 -133°; C8-C9-C10-C11 -91°; C9-C10-C11-C12 -171°; C10-C11-C12-C13 63°; C11-C12-C13-N14 -115°	0.000
2	C1-Si2-C5-N6 28°; C8-C9-C10-C11 -64°; C9-C10-C11-C12 -72°; C10-C11-C12-C13 68°; C11-C12-C13-N14 -141°	0.004
3	C1-Si2-C5-N6 9°; C8-C9-C10-C11 -55°; C9-C10-C11-C12 -64°; C10-C11-C12-C13 74°; C11-C12-C13-N14 60°	0.030
4	C1-Si2-C5-N6 1°; C8-C9-C10-C11 -44°; C9-C10-C11-C12 -59°; C10-C11-C12-C13 -62°; C11-C12-C13-N14 -35°	0.032
5	C1-Si2-C5-N6 112°; C8-C9-C10-C11 82°; C9-C10-C11-C12 -66°; C10-C11-C12-C13 -63°; C11-C12-C13-N14 -67°	0.051

**CC(=O)CCN(C=O)C[SiH3]**

conformer	shape	relative energy (eV)
1	C1-C2-C4-C5 166°; C2-C4-C5-N6 -67°; C4-C5-N6-C7 -72°; C5-N6-C7-O8 1°; C5-N6-C9-Si10 73°	0.000
2	C1-C2-C4-C5 -162°; C2-C4-C5-N6 69°; C4-C5-N6-C7 -114°; C5-N6-C7-O8 -176°; C5-N6-C9-Si10 -107°	0.028
3	C1-C2-C4-C5 170°; C2-C4-C5-N6 -83°; C4-C5-N6-C7 -110°; C5-N6-C7-O8 -178°; C5-N6-C9-Si10 -105°	0.039
4	C1-C2-C4-C5 161°; C2-C4-C5-N6 -72°; C4-C5-N6-C7 106°; C5-N6-C7-O8 179°; C5-N6-C9-Si10 -88°	0.041

**CC(=O)C[C@H](CN)CF**

conformer	shape	relative energy (eV)
1	C1-C2-C4-C5 170°; C2-C4-C5-C6 -73°; C4-C5-C6-N7 167°; C5-C6-N7-H18 -75°; C4-C5-C8-F9 56°	0.000
2	C1-C2-C4-C5 152°; C2-C4-C5-C6 -56°; C4-C5-C6-N7 -42°; C5-C6-N7-H18 175°; C4-C5-C8-F9 65°	0.004
3	C1-C2-C4-C5 -167°; C2-C4-C5-C6 -168°; C4-C5-C6-N7 172°; C5-C6-N7-H18 168°; C4-C5-C8-F9 57°	0.008
4	C1-C2-C4-C5 179°; C2-C4-C5-C6 -162°; C4-C5-C6-N7 64°; C5-C6-N7-H18 -172°; C4-C5-C8-F9 -176°	0.030
5	C1-C2-C4-C5 175°; C2-C4-C5-C6 -71°; C4-C5-C6-N7 -60°; C5-C6-N7-H18 161°; C4-C5-C8-F9 -61°	0.032

**CC(C)C/C=C/C(=O)CCl**

conformer	shape	relative energy (eV)
1	C1-C2-C4-C5 -175°; C2-C4-C5-C6 -121°; C5-C6-C7-O8 176°; C6-C7-C9-Cl10 -69°	0.000
2	C1-C2-C4-C5 63°; C2-C4-C5-C6 -122°; C5-C6-C7-O8 -1°; C6-C7-C9-Cl10 -52°	0.003
3	C1-C2-C4-C5 -174°; C2-C4-C5-C6 -120°; C5-C6-C7-O8 -175°; C6-C7-C9-Cl10 70°	0.014
4	C1-C2-C4-C5 -60°; C2-C4-C5-C6 -112°; C5-C6-C7-O8 2°; C6-C7-C9-Cl10 53°	0.021
5	C1-C2-C4-C5 175°; C2-C4-C5-C6 -115°; C5-C6-C7-O8 -2°; C6-C7-C9-Cl10 -52°	0.023

**CC(C)C/C=C\C(=O)CCl**

conformer	shape	relative energy (eV)
1	C1-C2-C4-C5 61°; C2-C4-C5-C6 89°; C5-C6-C7-O8 -14°; C6-C7-C9-Cl10 -51°	0.000
2	C1-C2-C4-C5 -172°; C2-C4-C5-C6 -109°; C5-C6-C7-O8 14°; C6-C7-C9-Cl10 53°	0.001
3	C1-C2-C4-C5 -62°; C2-C4-C5-C6 -84°; C5-C6-C7-O8 9°; C6-C7-C9-Cl10 -59°	0.002
4	C1-C2-C4-C5 -170°; C2-C4-C5-C6 -106°; C5-C6-C7-O8 -3°; C6-C7-C9-Cl10 -57°	0.003
5	C1-C2-C4-C5 -57°; C2-C4-C5-C6 -100°; C5-C6-C7-O8 -1°; C6-C7-C9-Cl10 -58°	0.031

**CC(=O)[C@H]1CCC[C@H](C(C)C)O1**

conformer	shape	relative energy (eV)
1	C1-C2-C4-C5 -166°; C7-C8-C9-C10 172°; C2 on C4 axial; C9 on C8 equatorial	0.000
2	C1-C2-C4-C5 -165°; C7-C8-C9-C10 -58°; C2 on C4 axial; C9 on C8 equatorial	0.013
3	C1-C2-C4-C5 -107°; C7-C8-C9-C10 64°; C2 on C4 equatorial; C9 on C8 axial	0.045
4	C1-C2-C4-C5 54°; C7-C8-C9-C10 173°; C2 on C4 axial; C9 on C8 equatorial	0.082